**Bond dissociation enthalpies of CCNCO (computed, gas phase, 298.15 K, ±0.017 eV)**

bond	radicals formed	bond dissociation enthalpy (eV)
C-C	methyl radical ([CH3]) + [CH2]NCO	3.553
C-N	ethyl radical ([CH2]C) + [NH]CO	3.605
C-N	CC[NH] + [CH2]O	3.657
C-H	C[CH]NCO + hydrogen atom ([H])	3.951
C-O	[CH2]NCC + hydroxyl radical ([OH])	3.960
C-H	CCN[CH]O + hydrogen atom ([H])	4.088
N-H	CC[N]CO + hydrogen atom ([H])	4.148
C-H	[CH2]CNCO + hydrogen atom ([H])	4.413
O-H	CCNC[O] + hydrogen atom ([H])	4.543